Bonds broken and formed (computed, gas phase, 298.15 K, bond dissociation enthalpies in kcal/mol, ±0.5 kcal/mol)

CC(=S)OCO + methane, C → ethanol, CCO + CC(O)=S: ΔH 1.3 kcal/mol
  broken: C-O in CC(=S)OCO 68.2, C-H in methane, C 104.7
  formed: C-C in ethanol, CCO 87.0, O-H in CC(O)=S 84.6

FCC=CS + chloromethane, CCl → methane, C + FC(Cl)C=CS: ΔH -6.6 kcal/mol
  broken: H-C in FCC=CS 83.0, C-Cl in chloromethane, CCl 83.6
  formed: H-C in methane, C 104.7, C-Cl in FC(Cl)C=CS 68.5

benzoic acid, O=C(O)c1ccccc1 + hydrogen, [H][H] → benzaldehyde, O=Cc1ccccc1 + water, O: ΔH 4.1 kcal/mol
  broken: C-O in benzoic acid, O=C(O)c1ccccc1 109.5, H-H in hydrogen, [H][H] 104.1
  formed: C-H in benzaldehyde, O=Cc1ccccc1 90.9, O-H in water, O 118.6

NCC(O)C(O)CC=O + water, O → NCC(O)C(O)CO + formaldehyde, C=O: ΔH 19.4 kcal/mol
  broken: C-C in NCC(O)C(O)CC=O 85.3, O-H in water, O 118.6
  formed: C-O in NCC(O)C(O)CO 96.4, C-H in formaldehyde, C=O 88.1

COCC(=N)N(C)C + methane, C → dimethyl ether, COC + CC(=N)N(C)C: ΔH 4.0 kcal/mol
  broken: O-C in COCC(=N)N(C)C 79.0, C-H in methane, C 104.7
  formed: O-C in dimethyl ether, COC 83.5, C-H in CC(=N)N(C)C 96.2